Bond lengths and angles (computed, gas phase, atoms numbered as in the SMILES, hydrogens last)

C[C@H]1CC[C@H]([S@@](C)=O)C1=O

| bond | length (Å) |
| --- | --- |
| C1-C2 | 1.513 |
| C2-C3 | 1.528 |
| C3-C4 | 1.537 |
| C4-C5 | 1.536 |
| C5-S6 | 1.824 |
| S6-C7 | 1.792 |
| S6=O8 | 1.484 |
| C5-C9 | 1.529 |
| C9=O10 | 1.207 |
| C9-C2 | 1.511 |

| angle | value (degrees) |
| --- | --- |
| C1-C2-C3 | 116.9 |
| C1-C2-C9 | 113.7 |
| C3-C2-C9 | 101.8 |
| C2-C3-C4 | 104.3 |
| C3-C4-C5 | 105.1 |
| C4-C5-S6 | 108.8 |
| C4-C5-C9 | 105.1 |
| S6-C5-C9 | 110.7 |
| C5-S6-C7 | 98.7 |
| C5-S6-O8 | 106.0 |
| C7-S6-O8 | 107.2 |
| C5-C9-O10 | 124.8 |
| C5-C9-C2 | 108.3 |
| O10-C9-C2 | 126.8 |

C[C@H]1CC[C@@H]([S@](C)=O)C1=O

| bond | length (Å) |
| --- | --- |
| C1-C2 | 1.519 |
| C2-C3 | 1.529 |
| C3-C4 | 1.536 |
| C4-C5 | 1.530 |
| C5-S6 | 1.828 |
| S6-C7 | 1.792 |
| S6=O8 | 1.485 |
| C5-C9 | 1.528 |
| C9=O10 | 1.207 |
| C9-C2 | 1.520 |

| angle | value (degrees) |
| --- | --- |
| C1-C2-C3 | 115.7 |
| C1-C2-C9 | 112.2 |
| C3-C2-C9 | 104.5 |
| C2-C3-C4 | 104.8 |
| C3-C4-C5 | 104.3 |
| C4-C5-S6 | 109.3 |
| C4-C5-C9 | 104.2 |
| S6-C5-C9 | 110.0 |
| C5-S6-C7 | 98.1 |
| C5-S6-O8 | 107.2 |
| C7-S6-O8 | 106.8 |
| C5-C9-O10 | 124.8 |
| C5-C9-C2 | 109.4 |
| O10-C9-C2 | 125.8 |

C[C@H]1CC[C@H](c2ccc(Cl)cc2)C1=O

| bond | length (Å) |
| --- | --- |
| C1-C2 | 1.516 |
| C2-C3 | 1.527 |
| C3-C4 | 1.530 |
| C4-C5 | 1.529 |
| C5-C6 | 1.505 |
| C6:C7 | 1.393 |
| C7:C8 | 1.392 |
| C8:C9 | 1.385 |
| C9-Cl10 | 1.732 |
| C9:C11 | 1.389 |
| C11:C12 | 1.388 |
| C5-C13 | 1.537 |
| C13=O14 | 1.205 |
| C13-C2 | 1.523 |
| C12:C6 | 1.398 |

| angle | value (degrees) |
| --- | --- |
| C1-C2-C3 | 116.9 |
| C1-C2-C13 | 113.0 |
| C3-C2-C13 | 103.5 |
| C2-C3-C4 | 103.7 |
| C3-C4-C5 | 103.6 |
| C4-C5-C6 | 118.1 |
| C4-C5-C13 | 103.2 |
| C6-C5-C13 | 115.1 |
| C5-C6-C7 | 121.6 |
| C5-C6-C12 | 120.0 |
| C7-C6-C12 | 118.4 |
| C6-C7-C8 | 121.2 |
| C7-C8-C9 | 119.2 |
| C8-C9-Cl10 | 119.6 |

C[C@H]1CC[C@@H](c2ccc(Cl)cc2)C1=O

| bond | length (Å) |
| --- | --- |
| C1-C2 | 1.517 |
| C2-C3 | 1.527 |
| C3-C4 | 1.535 |
| C4-C5 | 1.530 |
| C5-C6 | 1.515 |
| C6:C7 | 1.398 |
| C7:C8 | 1.387 |
| C8:C9 | 1.389 |
| C9-Cl10 | 1.731 |
| C9:C11 | 1.385 |
| C11:C12 | 1.392 |
| C5-C13 | 1.540 |
| C13=O14 | 1.205 |
| C13-C2 | 1.524 |
| C12:C6 | 1.393 |

| angle | value (degrees) |
| --- | --- |
| C1-C2-C3 | 116.6 |
| C1-C2-C13 | 112.7 |
| C3-C2-C13 | 103.8 |
| C2-C3-C4 | 103.9 |
| C3-C4-C5 | 104.7 |
| C4-C5-C6 | 116.1 |
| C4-C5-C13 | 103.0 |
| C6-C5-C13 | 108.7 |
| C5-C6-C7 | 118.5 |
| C5-C6-C12 | 123.1 |
| C7-C6-C12 | 118.4 |
| C6-C7-C8 | 121.2 |
| C7-C8-C9 | 119.2 |
| C8-C9-Cl10 | 119.6 |